**Isomers (calculated, isolated molecules, 298.15 K)**

**C8H7NO (±0.8 kJ/mol)**

{"isomer": "C#C[C@@H]1N[C@@H]1c1ccco1", "enthalpy_above_the_lowest_of_these_kj_per_mol": 4}
{"isomer": "C#C[C@@H]1N[C@H]1c1ccco1", "enthalpy_above_the_lowest_of_these_kj_per_mol": 0}

**C9H14SSi (±2 kJ/mol)**

{"isomer": "c1csc(C[SiH2]C2CCC2)c1", "enthalpy_above_the_lowest_of_these_kj_per_mol": 198}
{"isomer": "Cc1ccc(CSC[SiH3])cc1", "enthalpy_above_the_lowest_of_these_kj_per_mol": 122}
{"isomer": "CSC[SiH2]Cc1ccccc1", "enthalpy_above_the_lowest_of_these_kj_per_mol": 94}
{"isomer": "C[Si](C)(C)/C=C/c1cccs1", "enthalpy_above_the_lowest_of_these_kj_per_mol": 59}
{"isomer": "C=Cc1ccc([Si](C)(C)C)s1", "enthalpy_above_the_lowest_of_these_kj_per_mol": 46}
{"isomer": "C[Si](C)(C)c1ccccc1S", "enthalpy_above_the_lowest_of_these_kj_per_mol": 2}
{"isomer": "C[Si](C)(C)c1cccc(S)c1", "enthalpy_above_the_lowest_of_these_kj_per_mol": 0}

**C7H10O2 (±1.7 kJ/mol)**

{"isomer": "C1[C@@H]([C@@H]2CO2)[C@@H]1[C@H]1CO1", "enthalpy_above_the_lowest_of_these_kj_per_mol": 179}
{"isomer": "C=CC[C@@H](O)/C=C/C=O", "enthalpy_above_the_lowest_of_these_kj_per_mol": 0}

**C16H30NO2PS (±1.3 kJ/mol)**

{"isomer": "CC[C@@]12C[C@@H](C(=O)OC)CSCC[C@H]1[C@H](P(C)C)[C@H](N)C2", "enthalpy_above_the_lowest_of_these_kj_per_mol": 12}
{"isomer": "CC[C@@]12C[C@@H](C(=O)OC)CSCC[C@@H]1[C@H](P(C)C)[C@H](N)C2", "enthalpy_above_the_lowest_of_these_kj_per_mol": 7}
{"isomer": "CC[C@@]12C[C@@H](C(=O)OC)CSCC[C@@H]1[C@@H](P(C)C)[C@@H](N)C2", "enthalpy_above_the_lowest_of_these_kj_per_mol": 2}
{"isomer": "CC[C@@]12C[C@@H](C(=O)OC)CSCC[C@H]1[C@@H](P(C)C)[C@H](N)C2", "enthalpy_above_the_lowest_of_these_kj_per_mol": 0}

**C11H19N7O2S (±1.3 kJ/mol)**

{"isomer": "O=C(CNc1nnn[nH]1)NCS[C@@H]1CC[C@H]2NCOC[C@@H]21", "enthalpy_above_the_lowest_of_these_kj_per_mol": 25}
{"isomer": "O=C(CNc1nnn[nH]1)NCS[C@@H]1CC[C@H]2NCOC[C@H]21", "enthalpy_above_the_lowest_of_these_kj_per_mol": 21}
{"isomer": "O=C(CNc1nnn[nH]1)NCS[C@@H]1CC[C@@H]2NCOC[C@@H]21", "enthalpy_above_the_lowest_of_these_kj_per_mol": 3}
{"isomer": "O=C(CNc1nnn[nH]1)NCS[C@@H]1CC[C@@H]2NCOC[C@H]21", "enthalpy_above_the_lowest_of_these_kj_per_mol": 0}

**C8H14N2O (±2 kJ/mol)**

{"isomer": "C=C[C@@H]1CC(=O)N(N(C)C)C1", "enthalpy_above_the_lowest_of_these_kj_per_mol": 125}
{"isomer": "COCc1ccc(N(C)C)[nH]1", "enthalpy_above_the_lowest_of_these_kj_per_mol": 107}
{"isomer": "NN1CC[C@@H](C2CC2)CC1=O", "enthalpy_above_the_lowest_of_these_kj_per_mol": 98}
{"isomer": "C=C(C)[C@@H]1C(=O)N[C@H]1N(C)C", "enthalpy_above_the_lowest_of_these_kj_per_mol": 97}
{"isomer": "NC[C@@H]1NC(=O)[C@H]1C1CCC1", "enthalpy_above_the_lowest_of_these_kj_per_mol": 90}
{"isomer": "COc1cc(C(C)(C)C)n[nH]1", "enthalpy_above_the_lowest_of_these_kj_per_mol": 60}
{"isomer": "NC[C@@H]1CC(=O)N(C2CC2)C1", "enthalpy_above_the_lowest_of_these_kj_per_mol": 45}
{"isomer": "N[C@@H]1CCN(C2CC2)C(=O)C1", "enthalpy_above_the_lowest_of_these_kj_per_mol": 41}
{"isomer": "C=CN1C[C@@H](N(C)C)CC1=O", "enthalpy_above_the_lowest_of_these_kj_per_mol": 38}
{"isomer": "NCN1C[C@@H](C2CC2)CC1=O", "enthalpy_above_the_lowest_of_these_kj_per_mol": 29}
{"isomer": "C=C[C@@H]1CCN(CN)C(=O)C1", "enthalpy_above_the_lowest_of_these_kj_per_mol": 5}
{"isomer": "C=CN1CC[C@@H](CN)CC1=O", "enthalpy_above_the_lowest_of_these_kj_per_mol": 0}

**C10H9FO3 (±3 kJ/mol)**

{"isomer": "COC(=O)[C@@H]1O[C@H]1c1ccc(F)cc1", "enthalpy_above_the_lowest_of_these_kj_per_mol": 142}
{"isomer": "CC(=O)O[C@@H]1O[C@H]1c1ccc(F)cc1", "enthalpy_above_the_lowest_of_these_kj_per_mol": 113}
{"isomer": "O=CCC(=O)[C@@H](O)c1ccc(F)cc1", "enthalpy_above_the_lowest_of_these_kj_per_mol": 88}
{"isomer": "O=C(CO)CC(=O)c1ccc(F)cc1", "enthalpy_above_the_lowest_of_these_kj_per_mol": 63}
{"isomer": "CC(=O)OCC(=O)c1cccc(F)c1", "enthalpy_above_the_lowest_of_these_kj_per_mol": 21}
{"isomer": "CC(=O)c1cccc(C(=O)OCF)c1", "enthalpy_above_the_lowest_of_these_kj_per_mol": 0}

**C13H14FN (±1 kJ/mol)**

{"isomer": "N#Cc1ccc([C@@H]2CC[C@@H](CF)C2)cc1", "enthalpy_above_the_lowest_of_these_kj_per_mol": 0}
{"isomer": "N#Cc1ccc([C@@H]2CC[C@H](CF)C2)cc1", "enthalpy_above_the_lowest_of_these_kj_per_mol": 0}